Conformers, computed (gas phase, atoms numbered as in the SMILES, hydrogens last, from a machine-learned potential, ±0.1 kcal/mol)

CCC[C@H](N=O)C(N)=O:

| conformer | shape | ΔE (kcal/mol) |
| --- | --- | --- |
| 1 | C1-C2-C3-C4 180°; C2-C3-C4-N5 -72°; C3-C4-N5-O6 102°; C3-C4-C7-N8 100°; C4-C7-N8-H18 -179° | 0.00 |
| 2 | C1-C2-C3-C4 61°; C2-C3-C4-N5 175°; C3-C4-N5-O6 97°; C3-C4-C7-N8 85°; C4-C7-N8-H18 176° | 0.12 |
| 3 | C1-C2-C3-C4 -64°; C2-C3-C4-N5 -69°; C3-C4-N5-O6 101°; C3-C4-C7-N8 101°; C4-C7-N8-H18 3° | 0.28 |
| 4 | C1-C2-C3-C4 180°; C2-C3-C4-N5 -160°; C3-C4-N5-O6 -1°; C3-C4-C7-N8 172°; C4-C7-N8-H18 -18° | 1.12 |
| 5 | C1-C2-C3-C4 179°; C2-C3-C4-N5 -67°; C3-C4-N5-O6 156°; C3-C4-C7-N8 -173°; C4-C7-N8-H18 -172° | 1.41 |

19
CCC[C@H](N=O)C(N)=O conformer 1, 0.00 kcal/mol
C -1.052 0.179 -2.630
C -0.215 0.715 -1.478
C -0.405 -0.116 -0.217
C 0.429 0.384 0.969
N 1.844 0.050 0.687
O 2.498 0.987 0.297
C -0.037 -0.306 2.243
N 0.721 -1.342 2.668
O -1.055 0.059 2.796
H -0.931 0.792 -3.521
H -0.759 -0.840 -2.881
H -2.111 0.167 -2.371
H -0.491 1.749 -1.264
H 0.837 0.729 -1.764
H -0.152 -1.162 -0.408
H -1.449 -0.088 0.099
H 0.324 1.462 1.090
H 0.437 -1.828 3.498
H 1.568 -1.591 2.191

19
CCC[C@H](N=O)C(N)=O conformer 2, 0.12 kcal/mol
C -1.453 -0.251 1.811
C -0.683 0.880 1.144
C 0.692 0.461 0.634
C 0.655 -0.650 -0.426
N 2.062 -0.823 -0.870
O 2.632 -1.729 -0.314
C -0.217 -0.256 -1.605
N 0.400 0.479 -2.562
O -1.398 -0.540 -1.628
H -1.733 -1.015 1.088
H -0.858 -0.718 2.598
H -2.369 0.124 2.264
H -1.272 1.286 0.320
H -0.532 1.694 1.855
H 1.211 1.323 0.209
H 1.299 0.091 1.463
H 0.289 -1.586 -0.008
H -0.128 0.703 -3.387
H 1.402 0.529 -2.587

19
CCC[C@H](N=O)C(N)=O conformer 3, 0.28 kcal/mol
C 1.328 -1.973 -0.766
C -0.119 -1.530 -0.934
C -0.314 -0.024 -0.795
C 0.031 0.531 0.595
N -0.985 0.018 1.539
O -0.605 -0.923 2.195
C -0.003 2.051 0.541
N -1.113 2.637 1.043
O 0.918 2.664 0.039
H 1.680 -1.820 0.253
H 1.985 -1.417 -1.436
H 1.436 -3.032 -0.992
H -0.753 -2.060 -0.221
H -0.472 -1.814 -1.926
H 0.326 0.505 -1.502
H -1.347 0.247 -1.024
H 1.023 0.213 0.913
H -1.839 2.089 1.466
H -1.178 3.638 1.011

19
CCC[C@H](N=O)C(N)=O conformer 4, 1.12 kcal/mol
C 0.520 2.797 -0.110
C -0.216 1.508 0.223
C 0.705 0.298 0.121
C -0.003 -0.995 0.451
N 0.879 -2.153 0.835
O 2.057 -1.917 0.817
C -0.910 -1.512 -0.674
N -1.414 -2.755 -0.466
O -1.176 -0.835 -1.644
H 1.368 2.948 0.558
H 0.901 2.769 -1.131
H -0.135 3.662 -0.021
H -0.618 1.567 1.239
H -1.061 1.377 -0.451
H 1.123 0.234 -0.884
H 1.543 0.415 0.810
H -0.645 -0.886 1.333
H -0.987 -3.353 0.217
H -1.930 -3.170 -1.221

CCC[C@H](N=O)C1CCC1:

| conformer | shape | ΔE (kcal/mol) |
| --- | --- | --- |
| 1 | C1-C2-C3-C4 -180°; C2-C3-C4-N5 -67°; C3-C4-N5-O6 130°; C3-C4-C7-C8 -173° | 0.00 |
| 2 | C1-C2-C3-C4 -178°; C2-C3-C4-N5 -67°; C3-C4-N5-O6 117°; C3-C4-C7-C8 62° | 1.11 |
| 3 | C1-C2-C3-C4 -176°; C2-C3-C4-N5 65°; C3-C4-N5-O6 131°; C3-C4-C7-C8 -63° | 1.17 |
| 4 | C1-C2-C3-C4 64°; C2-C3-C4-N5 -83°; C3-C4-N5-O6 139°; C3-C4-C7-C8 -70° | 1.24 |
| 5 | C1-C2-C3-C4 -180°; C2-C3-C4-N5 -70°; C3-C4-N5-O6 129°; C3-C4-C7-C8 -64° | 1.84 |

CCC[C@H](N=O)OC(F)(F)F:

| conformer | shape | ΔE (kcal/mol) |
| --- | --- | --- |
| 1 | C1-C2-C3-C4 -180°; C2-C3-C4-N5 -171°; C3-C4-N5-O6 -118°; C3-C4-O7-C8 -145°; C4-O7-C8-F9 69° | 0.00 |
| 2 | C1-C2-C3-C4 64°; C2-C3-C4-N5 -173°; C3-C4-N5-O6 -118°; C3-C4-O7-C8 -146°; C4-O7-C8-F9 -51° | 0.11 |
| 3 | C1-C2-C3-C4 179°; C2-C3-C4-N5 -179°; C3-C4-N5-O6 82°; C3-C4-O7-C8 -154°; C4-O7-C8-F9 66° | 0.20 |
| 4 | C1-C2-C3-C4 -180°; C2-C3-C4-N5 -65°; C3-C4-N5-O6 -120°; C3-C4-O7-C8 -144°; C4-O7-C8-F9 -173° | 1.05 |
| 5 | C1-C2-C3-C4 -60°; C2-C3-C4-N5 -59°; C3-C4-N5-O6 -118°; C3-C4-O7-C8 -146°; C4-O7-C8-F9 -52° | 1.47 |

19
CCC[C@H](N=O)OC(F)(F)F conformer 1, 0.00 kcal/mol
C 2.488 0.053 1.382
C 1.320 -0.334 0.488
C 0.460 0.871 0.133
C -0.714 0.506 -0.748
N -1.342 1.790 -1.210
O -2.475 1.946 -0.847
O -1.608 -0.302 -0.013
C -2.240 -1.262 -0.710
F -1.396 -2.224 -1.104
F -2.827 -0.798 -1.814
F -3.154 -1.805 0.066
H 2.134 0.507 2.308
H 3.086 -0.817 1.645
H 3.140 0.772 0.887
H 0.702 -1.082 0.985
H 1.692 -0.792 -0.431
H 1.052 1.622 -0.392
H 0.068 1.340 1.038
H -0.386 0.008 -1.663

19
CCC[C@H](N=O)OC(F)(F)F conformer 2, 0.11 kcal/mol
C -1.483 0.821 -1.479
C -1.624 -0.295 -0.452
C -0.417 -1.224 -0.394
C 0.852 -0.529 0.050
N 1.971 -1.518 -0.103
O 2.523 -1.805 0.923
O 0.691 -0.089 1.383
C 1.306 1.063 1.700
F 2.595 1.074 1.358
F 0.741 2.111 1.084
F 1.206 1.244 3.000
H -2.401 1.401 -1.545
H -1.270 0.416 -2.469
H -0.683 1.513 -1.218
H -2.499 -0.900 -0.692
H -1.800 0.128 0.538
H -0.226 -1.661 -1.375
H -0.600 -2.046 0.301
H 1.119 0.297 -0.611

19
CCC[C@H](N=O)OC(F)(F)F conformer 3, 0.20 kcal/mol
C 1.628 1.805 -1.469
C 0.449 1.036 -0.892
C 0.854 0.222 0.329
C -0.308 -0.532 0.933
N 0.186 -1.275 2.139
O 0.241 -0.555 3.104
O -0.756 -1.493 -0.008
C -2.044 -1.858 0.113
F -2.877 -0.847 -0.159
F -2.280 -2.832 -0.741
F -2.342 -2.278 1.344
H 2.422 1.125 -1.776
H 1.328 2.385 -2.339
H 2.044 2.494 -0.734
H 0.034 0.369 -1.647
H -0.347 1.730 -0.612
H 1.631 -0.499 0.067
H 1.254 0.874 1.107
H -1.117 0.131 1.241

19
CCC[C@H](N=O)OC(F)(F)F conformer 4, 1.05 kcal/mol
C -0.178 1.767 -2.422
C -0.118 1.477 -0.929
C 0.106 -0.005 -0.662
C 0.170 -0.347 0.814
N 1.389 0.321 1.386
O 2.189 -0.435 1.862
O 0.211 -1.751 0.957
C -0.440 -2.250 2.022
F -0.187 -3.539 2.097
F -1.765 -2.086 1.912
F -0.081 -1.669 3.168
H 0.760 1.496 -2.907
H -0.358 2.824 -2.610
H -0.976 1.200 -2.900
H 0.677 2.061 -0.467
H -1.052 1.789 -0.456
H 1.031 -0.346 -1.133
H -0.707 -0.592 -1.090
H -0.672 0.086 1.358

CCC[C@H](N=O)S(C)(=O)=O:

| conformer | shape | ΔE (kcal/mol) |
| --- | --- | --- |
| 1 | C1-C2-C3-C4 -180°; C2-C3-C4-N5 -73°; C3-C4-N5-O6 115°; C3-C4-S7-C8 60° | 0.00 |
| 2 | C1-C2-C3-C4 -180°; C2-C3-C4-N5 -70°; C3-C4-N5-O6 125°; C3-C4-S7-C8 174° | 0.42 |
| 3 | C1-C2-C3-C4 58°; C2-C3-C4-N5 179°; C3-C4-N5-O6 101°; C3-C4-S7-C8 160° | 0.99 |
| 4 | C1-C2-C3-C4 61°; C2-C3-C4-N5 -90°; C3-C4-N5-O6 126°; C3-C4-S7-C8 58° | 1.22 |
| 5 | C1-C2-C3-C4 179°; C2-C3-C4-N5 -159°; C3-C4-N5-O6 112°; C3-C4-S7-C8 63° | 1.40 |